**Vibrations, computed (gas phase, harmonic)**

O=C(Oc1ccc2nnc3n[nH]nc3c2c1)c1ccccn1, C14H8N6O2:

Harmonic vibrations (cm^-1): 17, 28, 40, 60, 108, 122, 158, 172, 205, 244, 293, 306, 349, 379, 408, 442, 448, 468, 486, 508, 534, 597, 614, 624, 638, 642, 690, 709, 722, 728, 733, 756, 757, 811, 831, 841, 867, 882, 920, 926, 939, 987, 992, 992, 1010, 1022, 1060, 1063, 1110, 1114, 1129, 1165, 1172, 1194, 1217, 1232, 1258, 1276, 1296, 1323, 1331, 1348, 1382, 1394, 1436, 1470, 1473, 1503, 1505, 1544, 1608, 1616, 1622, 1635, 1680, 1792, 3179, 3198, 3210, 3213, 3214, 3226, 3227, 3655
Zero-point energy: 557 kJ/mol
Entropy at 298.15 K (vibrations below 60 cm^-1 counted as 60): 533.1 J/(mol K)
Rotational constants (GHz): 0.877, 0.118, 0.108

O=C(Oc1ccc2nncnc2c1)c1cc(OC(F)(F)F)c[nH]1, C13H7F3N4O3:

Harmonic vibrations (cm^-1): 11, 18, 28, 43, 63, 78, 101, 115, 152, 175, 179, 255, 312, 316, 320, 346, 372, 397, 441, 470, 475, 507, 540, 558, 568, 572, 576, 624, 633, 635, 649, 676, 696, 747, 764, 775, 792, 797, 816, 826, 856, 870, 908, 911, 950, 969, 983, 984, 988, 1016, 1034, 1101, 1132, 1139, 1160, 1186, 1216, 1222, 1259, 1262, 1282, 1290, 1313, 1322, 1386, 1393, 1441, 1449, 1488, 1493, 1508, 1531, 1556, 1612, 1622, 1670, 1781, 3208, 3210, 3221, 3227, 3280, 3286, 3656
Zero-point energy: 519 kJ/mol
Entropy at 298.15 K (vibrations below 60 cm^-1 counted as 60): 580.8 J/(mol K)
Rotational constants (GHz): 0.846, 0.082, 0.080

O=C(Oc1ccc2snnc2c1)c1ccc2c(c1)SCCCC2, C17H14N2O2S2:

Harmonic vibrations (cm^-1): 15, 21, 36, 56, 65, 100, 109, 155, 174, 186, 216, 239, 256, 293, 298, 318, 340, 349, 380, 401, 436, 447, 455, 478, 499, 509, 523, 538, 562, 604, 634, 651, 672, 709, 710, 740, 745, 747, 773, 795, 822, 826, 855, 864, 871, 892, 894, 922, 938, 956, 966, 970, 993, 1016, 1056, 1082, 1088, 1100, 1116, 1149, 1156, 1165, 1184, 1203, 1235, 1250, 1260, 1276, 1280, 1284, 1312, 1328, 1339, 1343, 1373, 1381, 1385, 1401, 1422, 1453, 1462, 1480, 1488, 1494, 1496, 1522, 1597, 1607, 1644, 1655, 1795, 3023, 3028, 3033, 3047, 3070, 3080, 3089, 3105, 3179, 3206, 3211, 3217, 3221, 3224
Zero-point energy: 733 kJ/mol
Entropy at 298.15 K (vibrations below 60 cm^-1 counted as 60): 593.0 J/(mol K)
Rotational constants (GHz): 0.712, 0.076, 0.072

O=C(Oc1ccc[nH]1)[C@H]1CNCC[C@H]1OC(F)(F)F, C11H13F3N2O3:

Harmonic vibrations (cm^-1): 11, 27, 31, 65, 70, 80, 114, 131, 182, 194, 228, 264, 312, 320, 371, 371, 426, 437, 470, 503, 528, 557, 560, 618, 628, 633, 653, 661, 694, 718, 740, 788, 791, 804, 838, 872, 872, 891, 895, 939, 961, 976, 999, 1024, 1036, 1043, 1072, 1100, 1114, 1143, 1148, 1169, 1191, 1218, 1250, 1262, 1268, 1289, 1295, 1314, 1320, 1326, 1353, 1360, 1386, 1390, 1403, 1433, 1433, 1480, 1492, 1496, 1500, 1502, 1517, 1615, 1775, 3037, 3044, 3054, 3071, 3097, 3104, 3110, 3123, 3257, 3273, 3284, 3507, 3667
Zero-point energy: 649 kJ/mol
Entropy at 298.15 K (vibrations below 60 cm^-1 counted as 60): 550.7 J/(mol K)
Rotational constants (GHz): 0.566, 0.256, 0.206

O=C(Oc1ccc[nH]1)N1CCCCC1, C10H14N2O2:

Harmonic vibrations (cm^-1): 12, 15, 59, 87, 116, 211, 254, 286, 295, 355, 397, 419, 438, 475, 549, 571, 628, 640, 657, 714, 744, 759, 777, 822, 829, 864, 865, 865, 895, 919, 971, 975, 1012, 1040, 1047, 1081, 1089, 1101, 1144, 1169, 1184, 1195, 1268, 1285, 1288, 1295, 1300, 1326, 1362, 1387, 1388, 1392, 1412, 1426, 1484, 1485, 1492, 1494, 1501, 1504, 1515, 1521, 1618, 1758, 3020, 3024, 3026, 3037, 3038, 3085, 3089, 3093, 3153, 3170, 3255, 3271, 3283, 3652
Zero-point energy: 623 kJ/mol
Entropy at 298.15 K (vibrations below 60 cm^-1 counted as 60): 462.2 J/(mol K)
Rotational constants (GHz): 1.951, 0.354, 0.317

O=C(Oc1ccc[nH]1)c1ccccc1, C11H9NO2:

Harmonic vibrations (cm^-1): 31, 45, 68, 103, 168, 238, 307, 309, 380, 410, 446, 476, 561, 624, 628, 654, 661, 696, 715, 719, 743, 785, 812, 867, 871, 871, 895, 959, 983, 1002, 1016, 1018, 1042, 1047, 1092, 1101, 1130, 1147, 1176, 1197, 1277, 1288, 1320, 1337, 1351, 1432, 1485, 1496, 1517, 1530, 1614, 1634, 1652, 1766, 3187, 3198, 3207, 3216, 3223, 3256, 3272, 3283, 3667
Zero-point energy: 468 kJ/mol
Entropy at 298.15 K (vibrations below 60 cm^-1 counted as 60): 441.7 J/(mol K)
Rotational constants (GHz): 2.479, 0.338, 0.298